Computed reaction enthalpies from bond strengths (gas phase, 298.15 K, bond dissociation enthalpies in kJ/mol, ±2 kJ/mol):

C=CCCC(C=C)OC(F)(F)F + Cl (hydrogen chloride) → C=CCCl + C=CC(C)OC(F)(F)F
Broken: C-C in C=CCCC(C=C)OC(F)(F)F 323.8, Cl-H in Cl (hydrogen chloride) 431.1
Formed: C-Cl in C=CCCl 290.4, C-H in C=CC(C)OC(F)(F)F 433.8
ΔH = 754.9 - 724.2 = 30.7 kJ/mol

C=CC(Cl)CC1CC1 + Br (hydrogen bromide) → BrC1CC1 (bromocyclopropane) + C=CC(C)Cl
Broken: C-C in C=CC(Cl)CC1CC1 413.6, Br-H in Br (hydrogen bromide) 364.7
Formed: C-Br in BrC1CC1 (bromocyclopropane) 324.3, C-H in C=CC(C)Cl 425.4
ΔH = 778.3 - 749.7 = 28.6 kJ/mol

C=Cc1cc(CC)[nH]n1 + C (methane) → C=Cc1cc(CCC)[nH]n1 + [H][H] (hydrogen)
Broken: C-H in C=Cc1cc(CC)[nH]n1 423.8, C-H in C (methane) 438.0
Formed: C-C in C=Cc1cc(CCC)[nH]n1 375.6, H-H in [H][H] (hydrogen) 435.4
ΔH = 861.8 - 811.0 = 50.8 kJ/mol

C=CCOC(Br)C=C + OO (hydrogen peroxide) → C=CC(O)Br + C=CCOO
Broken: C-O in C=CCOC(Br)C=C 312.9, O-O in OO (hydrogen peroxide) 209.5
Formed: C-O in C=CC(O)Br 344.5, O-O in C=CCOO 186.7
ΔH = 522.4 - 531.2 = -8.8 kJ/mol

NCC(N)C(=O)OCCc1ccccc1 + Cl (hydrogen chloride) → NCC(N)C(=O)OCC(Cl)c1ccccc1 + [H][H] (hydrogen)
Broken: C-H in NCC(N)C(=O)OCCc1ccccc1 382.5, Cl-H in Cl (hydrogen chloride) 431.1
Formed: C-Cl in NCC(N)C(=O)OCC(Cl)c1ccccc1 310.1, H-H in [H][H] (hydrogen) 435.4
ΔH = 813.6 - 745.5 = 68.1 kJ/mol

ClCCCCCC1CC1 + O (water) → OCCCl + CCCC1CC1
Broken: C-C in ClCCCCCC1CC1 372.4, O-H in O (water) 496.4
Formed: C-O in OCCCl 396.9, C-H in CCCC1CC1 424.1
ΔH = 868.8 - 821.0 = 47.8 kJ/mol